Computed geometry (isolated molecules, Å, at the energy minimum):

NC(=O)/C=N/C(=O)CCl, C4H5ClN2O2:

14
NC(=O)/C=N/C(=O)CCl C4H5ClN2O2
O 2.657 1.696 0.824
H -3.400 -0.621 -0.059
C -2.358 -0.900 0.045
N -0.115 -0.025 -0.424
O -1.962 1.027 -1.301
H -2.169 -1.863 -0.422
H 0.111 1.817 0.525
C 0.551 0.900 0.136
C -1.500 0.160 -0.605
C 2.040 0.787 0.305
H 3.564 -0.501 -0.079
Cl -1.977 -1.056 1.774
N 2.575 -0.361 -0.155
H 1.982 -1.059 -0.563

Rotational constants (GHz): 2.185, 0.739, 0.632

CCN(N)[C@H]1C[C@H]([C@H](C)c2cnccc2S)[C@@H]2CN[C@@H](CN)[C@@H]21, C17H29N5S:

52
CCN(N)[C@H]1C[C@H]([C@H](C)c2cnccc2S)[C@@H]2CN[C@@H](CN)[C@@H]21 C17H29N5S
H -0.417 -4.121 -0.361
C 2.575 1.064 -0.188
H -0.294 0.155 1.594
C 0.517 2.730 2.129
H 4.196 -0.154 -0.148
C -1.962 -2.310 0.321
H 0.038 2.274 2.997
C -2.005 3.612 -0.010
H 0.178 -1.860 -1.509
N 2.779 -3.480 -1.703
C -4.240 2.995 0.599
C -2.508 1.766 1.399
H 1.924 -1.974 0.639
H 2.013 1.567 -0.979
S -0.978 4.715 -0.933
C -0.074 2.158 0.838
H 0.092 4.677 -0.133
H -1.487 0.041 -0.606
C 2.675 -1.026 -1.161
H 0.432 2.621 -0.011
H -5.309 3.154 0.554
N -0.503 -2.270 0.454
H 0.358 3.807 2.194
H -2.194 0.929 2.011
H 4.076 -2.465 -0.443
N 0.075 -3.574 0.345
H -2.234 -1.913 -1.801
N -3.824 1.970 1.348
H 4.259 -2.084 -2.147
C -3.379 3.842 -0.079
H 2.320 -3.366 -2.597
H -2.357 -1.344 0.634
C 0.189 -1.404 -0.509
H -0.008 0.526 -1.410
C -0.403 0.004 -0.533
C 1.635 0.212 0.688
H -2.151 -3.631 -1.413
H 1.588 2.538 2.190
H -3.767 4.680 -0.641
H -3.595 -2.715 -1.022
C 1.632 -1.166 -0.031
H -0.060 -4.041 1.232
C 3.521 -2.272 -1.367
H 2.050 -3.641 -1.015
H -2.314 -3.036 1.055
H 2.056 0.133 1.692
C 0.161 0.650 0.732
H 2.154 -0.795 -2.100
C -2.508 -2.663 -1.060
C -1.538 2.519 0.731
H 3.116 1.829 0.367
N 3.505 0.137 -0.833

Rotational constants (GHz): 0.361, 0.158, 0.125

CCN(N)[C@H]1C[C@H]([C@@H](C)c2cnccc2S)[C@H]2CN[C@@H](CN)[C@@H]21, C17H29N5S:

52
CCN(N)[C@H]1C[C@H]([C@@H](C)c2cnccc2S)[C@H]2CN[C@@H](CN)[C@@H]21 C17H29N5S
H -1.124 -0.612 2.621
N 1.182 2.991 1.242
C 1.069 -4.471 -2.985
C 0.063 0.381 -3.701
H 0.096 5.365 2.064
N -0.193 2.683 1.457
H -0.932 -5.155 -2.651
H -0.301 1.399 -3.566
H 0.861 -1.847 4.601
C -0.064 -0.746 0.052
H 1.281 3.659 0.478
C 0.218 0.238 1.168
C -1.066 3.800 1.116
H 1.748 -1.881 0.338
H 1.284 0.487 1.134
C -0.317 1.471 -0.817
C 0.253 0.071 -1.194
H -1.601 5.760 1.830
H 1.471 -5.468 -3.104
C -0.550 1.466 0.732
C 0.106 -1.923 -2.691
H 0.302 0.933 3.898
H -1.126 4.625 3.102
C -0.913 4.956 2.087
H 1.734 0.029 3.419
H 0.374 2.264 -1.102
H 0.331 -2.916 0.151
H -0.416 -0.983 5.124
S -2.480 -2.701 -2.227
C -0.282 -4.295 -2.732
C -0.778 -3.000 -2.579
H -2.855 -3.982 -2.305
H 1.342 0.141 -1.292
H -1.408 -0.460 -2.408
H -1.613 1.307 0.934
C 0.673 -0.066 3.658
H -0.203 -2.636 2.293
H -0.874 4.146 0.087
C -0.044 -0.576 2.419
N 0.463 -1.925 2.030
C 1.443 -2.235 -2.947
C 0.681 -1.968 0.559
N 1.939 -3.463 -3.093
C -0.317 -0.486 -2.501
H 1.146 0.428 -3.822
N 0.553 -0.912 4.840
H 1.530 3.438 2.078
H -1.254 1.656 -1.347
H 2.163 -1.430 -3.035
H -0.363 -0.017 -4.621
H -1.141 -0.970 0.059
H -2.092 3.431 1.145

Rotational constants (GHz): 0.355, 0.146, 0.124

CCN(N)[C@H]1C[C@H]([C@@H](C)c2cnccc2S)[C@@H]2CN[C@H](CN)[C@H]21, C17H29N5S:

52
CCN(N)[C@H]1C[C@H]([C@@H](C)c2cnccc2S)[C@@H]2CN[C@H](CN)[C@H]21 C17H29N5S
H -0.548 0.007 -2.521
H 1.491 0.794 0.383
H 1.847 -1.736 -0.208
H 1.844 -4.193 0.239
C 1.193 3.390 -0.069
H -2.726 4.073 2.981
H -1.406 0.254 -0.242
C 0.117 0.338 -1.725
H -3.168 2.978 1.663
H 0.751 1.089 2.670
N 1.036 4.567 -0.915
C -0.747 -2.979 -1.985
C 0.157 2.298 -0.282
H -0.840 2.686 -0.040
C -1.351 2.444 2.686
N -1.896 0.198 3.234
H 0.157 -4.090 0.748
H -0.592 2.207 -2.204
H 1.344 -1.039 1.992
C 0.059 0.653 1.934
C 1.179 -3.255 -3.853
H 1.037 4.268 -1.882
H 3.715 -2.731 -3.382
H 1.915 -3.380 -4.635
C -2.750 3.030 2.667
C 0.562 -2.696 -1.596
H -0.250 -1.396 2.651
H 1.110 -0.069 -1.929
C 1.095 -3.536 0.678
S 3.231 -2.521 -2.154
H 1.186 3.712 0.976
H 1.415 -3.278 1.687
H -1.091 -1.876 0.506
H -0.705 3.021 2.027
C -0.160 -3.495 -4.116
C 1.552 -2.851 -2.572
H -0.918 2.521 3.698
H 0.139 5.005 -0.744
C 0.897 -2.283 -0.180
N -1.126 -3.367 -3.204
C 0.273 -0.870 1.860
C -0.142 -1.341 0.433
H -1.671 0.542 4.169
H 2.178 2.965 -0.268
H -0.470 -3.806 -5.105
N -1.321 1.052 2.247
C 0.420 1.015 0.491
C -0.349 -0.016 -0.322
H -1.548 -2.879 -1.263
N 0.191 1.824 -1.696
H -2.900 0.250 3.132
H -3.417 2.498 3.344

Rotational constants (GHz): 0.371, 0.147, 0.129

C[Si](C)(CC#Cc1conn1)[C@H]1CCSCN1, C11H17N3OSSi:

34
C[Si](C)(CC#Cc1conn1)[C@H]1CCSCN1 C11H17N3OSSi
H -2.525 -1.174 -2.597
O 2.185 3.334 3.187
C -2.451 -1.930 -1.814
C 2.587 -0.484 -0.294
H -0.135 1.325 -1.174
N 0.284 2.591 3.955
H 2.917 -1.246 -1.002
C 0.371 2.252 2.613
H -2.011 -2.826 -2.254
N 1.306 3.212 4.319
C -0.627 1.541 1.906
H 1.523 1.830 -2.939
N 1.242 -0.783 0.114
C -1.437 0.937 1.240
C 1.567 2.732 2.179
H -3.464 -2.181 -1.497
H -3.195 -0.166 0.930
C -1.260 -2.638 0.940
H 1.943 0.122 -3.064
H 0.943 -0.130 0.829
H -0.644 -3.465 0.582
H 0.600 -1.595 -1.669
C 0.274 -0.793 -0.990
C 1.581 0.896 -2.384
C 0.226 0.509 -1.805
C -2.320 0.176 0.373
H -0.484 0.390 -2.630
H -0.778 -2.232 1.829
Si -1.432 -1.330 -0.369
S 2.822 1.148 -1.090
H 2.056 2.694 1.220
H -2.235 -3.036 1.226
H -2.684 0.818 -0.433
H 3.253 -0.496 0.566

Rotational constants (GHz): 0.496, 0.274, 0.203